Bond dissociation enthalpies (computed, gas phase, 298.15 K, some bonds left out, from a machine-learned potential, ±2 kJ/mol)

O=Cc1cc(C(F)(F)F)cc(C(=O)O)n1

bond	radicals formed	bond dissociation enthalpy (kJ/mol)
C-H	O=Cc1cc(C(F)(F)F)[c]c(C(=O)O)n1 + hydrogen atom, [H]	493
C-H	O=Cc1[c]c(C(F)(F)F)cc(C(=O)O)n1 + hydrogen atom, [H]	493
C-F	O=Cc1cc([C](F)F)cc(C(=O)O)n1 + fluorine atom, [F]	487
O-H	[O]C(=O)c1cc(C(F)(F)F)cc(C=O)n1 + hydrogen atom, [H]	470
C-O	O=[C]c1cc(C(F)(F)F)cc(C=O)n1 + hydroxyl radical, [OH]	469
C-C	O=Cc1c[c]cc(C(=O)O)n1 + F[C](F)F	447
C-C	O=Cc1cc(C(F)(F)F)c[c]n1 + O=[C]O	423
C-C	formyl radical, [CH]=O + O=C(O)c1cc(C(F)(F)F)c[c]n1	394
C-H	O=[C]c1cc(C(F)(F)F)cc(C(=O)O)n1 + hydrogen atom, [H]	391

CS(=O)C(=N)CCl

bond	radicals formed	bond dissociation enthalpy (kJ/mol)
C-H	[CH2]S(=O)C(=N)CCl + hydrogen atom, [H]	421
C-H	CS(=O)C(=N)[CH]Cl + hydrogen atom, [H]	368
C-C	CS(=O)[C]=N + [CH2]Cl	367
C-Cl	[CH2]C(=N)S(C)=O + chlorine atom, [Cl]	304
C-S	C[S]=O + N=[C]CCl	226
C-S	methyl radical, [CH3] + N=C(CCl)[S]=O	224

NCOC(=O)c1cccc(CN)c1

bond	radicals formed	bond dissociation enthalpy (kJ/mol)
C-H	NCOC(=O)c1[c]ccc(CN)c1 + hydrogen atom, [H]	481
C-H	NCOC(=O)c1[c]c(CN)ccc1 + hydrogen atom, [H]	475
C-H	NCOC(=O)c1c[c]cc(CN)c1 + hydrogen atom, [H]	472
C-H	NCOC(=O)c1cc[c]c(CN)c1 + hydrogen atom, [H]	471
C-C	NCO[C]=O + NCc1c[c]ccc1	450
N-H	[NH]COC(=O)c1cccc(CN)c1 + hydrogen atom, [H]	439
C-O	NC[O] + NCc1cccc([C]=O)c1	421
N-H	[NH]Cc1cccc(C(=O)OCN)c1 + hydrogen atom, [H]	421
C-H	N[CH]OC(=O)c1cccc(CN)c1 + hydrogen atom, [H]	410
C-C	NCOC(=O)c1c[c]ccc1 + [CH2]N	399
C-N	amino radical, [NH2] + [CH2]OC(=O)c1cccc(CN)c1	383
C-O	[CH2]N + NCc1cccc(C([O])=O)c1	369
C-H	N[CH]c1cccc(C(=O)OCN)c1 + hydrogen atom, [H]	340
C-N	[CH2]c1cccc(C(=O)OCN)c1 + amino radical, [NH2]	306